Calculated positions (Å) and forces (kcal/mol/Å, ±0.2), a distorted molecule. Atoms in the order of the SMILES, hydrogens last

## COC(=O)[C@@H]1O[C@@H]1NC(C)=O

Energy above the relaxed shape: 10.4 kcal/mol

atom x y z Fx Fy Fz
C1 1.007 -3.553 0.312 0.6 -0.1 0.5
O2 1.668 -2.299 0.088 0.3 -1.2 -0.7
C3 1.008 -1.235 0.544 -1.0 0.8 1.2
O4 -0.053 -1.286 1.116 0.8 -0.6 -0.2
C5 1.749 0.020 0.219 0.4 0.8 -0.7
O6 1.627 1.078 1.175 1.4 0.3 0.6
C7 0.979 1.241 -0.076 -5.0 -1.2 0.9
N8 -0.424 1.246 -0.071 3.7 -18.7 10.6
C9 -1.136 2.264 -0.652 -98.4 -155.0 104.3
C10 -2.632 2.145 -0.515 -7.2 -6.6 5.0
O11 -0.646 3.098 -1.211 103.2 180.2 -120.2
H12 1.650 -4.303 -0.134 -0.4 0.4 0.2
H13 0.028 -3.550 -0.159 -0.2 -0.1 -0.1
H14 0.893 -3.727 1.379 -0.1 0.1 -0.5
H15 2.735 -0.118 -0.204 0.2 -0.3 0.2
H16 1.393 1.993 -0.731 1.1 0.0 -0.2
H17 -0.884 0.538 0.479 1.8 0.5 -0.4
H18 -2.928 1.478 0.292 -1.5 0.3 -0.5
H19 -3.035 1.763 -1.451 0.0 -0.2 -0.2
H20 -3.044 3.135 -0.347 0.1 0.5 0.1